## Reaction enthalpies from bond strengths, computed (isolated molecules, 298.15 K, bond dissociation enthalpies in kJ/mol, from a machine-learned potential, ±2 kJ/mol)

COC(=O)C(C)CC=O + Br (hydrogen bromide) → COC(=O)C(C)Br + CC=O (acetaldehyde)
Broken: C-C in COC(=O)C(C)CC=O 319.4, Br-H in Br (hydrogen bromide) 364.7
Formed: C-Br in COC(=O)C(C)Br 257.0, C-H in CC=O (acetaldehyde) 398.6
ΔH = 684.1 - 655.6 = 28.5 kJ/mol